Isomers (calculated, gas phase, 298.15 K)

C15H25N3 (±0.3 kcal/mol):

isomer	enthalpy above the lowest of these (kcal/mol)
CCN(C)[C@H](C[C@H]1CN1)c1cnccc1C(C)C	0.0
CCN(C)[C@H](C[C@@H]1CN1)c1cnccc1C(C)C	0.9

C10H11ClO3S (±0.2 kcal/mol):

isomer	enthalpy above the lowest of these (kcal/mol)
C[S@](=O)[C@H](Cc1ccc(Cl)cc1)C(=O)O	0.0
C[S@](=O)[C@@H](Cc1ccc(Cl)cc1)C(=O)O	0.3

C10H11NO3Si (±0.7 kcal/mol):

isomer	enthalpy above the lowest of these (kcal/mol)
CC(=O)O[SiH2]OCc1ccc(C#N)cc1	0.0
COC(=O)[SiH2]OCc1ccc(C#N)cc1	44.0
O=C1NC(=O)[C@@H](Oc2ccccc2)[C@H]1[SiH3]	49.6
O=C(/C=C/c1ccc([N+](=O)[O-])cc1)C[SiH3]	131.1
O=C(/C=C\[SiH3])Cc1ccc([N+](=O)[O-])cc1	135.8

C12H18N2O2 (±0.3 kcal/mol):

isomer	enthalpy above the lowest of these (kcal/mol)
COCC/N=C(\Cc1ccc(N)cc1)OC	0.0
COCC/N=C(/Cc1ccc(N)cc1)OC	4.4

C7H11NOS (±0.2 kcal/mol):

isomer	enthalpy above the lowest of these (kcal/mol)
C=C[C@H](N)S/C=C/C(C)=O	0.0
C=C[C@H](N)S/C=C\C(C)=O	2.3

C6H10F2S (±0.4 kcal/mol):

isomer	enthalpy above the lowest of these (kcal/mol)
FC(F)[C@H]1CCCSC1	0.0
FC(F)[C@H]1CCCCS1	1.4
FC(F)[C@H]1CC[C@@H](S)C1	2.2

C14H15N (±0.7 kcal/mol):

isomer	enthalpy above the lowest of these (kcal/mol)
CC(C)c1cccc(-c2ccccc2)n1	0.0
CC(C)c1cc(-c2ccccc2)ccn1	1.3
CC(C)c1ccc(-c2ccccc2)cn1	1.8
CC(C)c1ccnc(-c2ccccc2)c1	1.8
CC(C)c1ccc(-c2ccccc2)nc1	2.5
CCc1cccc(Cc2ccccc2)n1	2.9
CCc1ccnc(Cc2ccccc2)c1	4.2
CCc1ccc(Cc2ccccc2)cn1	5.1
CCc1ccc(Cc2ccccc2)nc1	5.1
CC(C)c1ccncc1-c1ccccc1	5.1
CCc1cnccc1Cc1ccccc1	6.0
CC(C)c1cnccc1-c1ccccc1	6.2

C7H14N2O4S (±0.2 kcal/mol):

isomer	enthalpy above the lowest of these (kcal/mol)
NS(=O)(=O)[C@@H]1C[C@](/C=N/O)(CCO)C1	0.0
NS(=O)(=O)[C@@H]1C[C@@](/C=N\O)(CCO)C1	0.9
NS(=O)(=O)[C@@H]1C[C@@](/C=N/O)(CCO)C1	1.5
NS(=O)(=O)[C@@H]1C[C@](/C=N\O)(CCO)C1	1.7